Calculated acidities (isolated molecules, 298.15 K, machine-learned potential, ±0.02 eV)

**NCC1CC(=O)NC1=O**

| ion formed | atom | deprotonation enthalpy (eV) |
| --- | --- | --- |
| NCC1CC(=O)[N-]C1=O | N | 14.777 |
| NCC1[CH-]C(=O)NC1=O | C | 15.436 |
| NC[C-]1CC(=O)NC1=O | C | 15.501 |
| [NH-]CC1CC(=O)NC1=O | N | 16.526 |

**O=C1CC(Br)C(=O)N1**

| ion formed | atom | deprotonation enthalpy (eV) |
| --- | --- | --- |
| O=C1CC(Br)C(=O)[N-]1 | N | 14.487 |
| O=C1C[C-](Br)C(=O)N1 | C | 15.162 |

**O=C1CC(CO)C(=O)N1**

| ion formed | atom | deprotonation enthalpy (eV) |
| --- | --- | --- |
| O=C1CC(CO)C(=O)[N-]1 | N | 14.531 |
| O=C1[CH-]C(CO)C(=O)N1 | C | 15.292 |
| O=C1C[C-](CO)C(=O)N1 | C | 15.301 |
| O=C1CC(C[O-])C(=O)N1 | O | 15.635 |

**O=C1CC(Cl)C(=O)N1**

| ion formed | atom | deprotonation enthalpy (eV) |
| --- | --- | --- |
| O=C1CC(Cl)C(=O)[N-]1 | N | 14.498 |
| O=C1C[C-](Cl)C(=O)N1 | C | 15.181 |

**O=C1CC(F)C(=O)N1**

| ion formed | atom | deprotonation enthalpy (eV) |
| --- | --- | --- |
| O=C1CC(F)C(=O)[N-]1 | N | 14.549 |
| O=C1[CH-]C(F)C(=O)N1 | C | 15.071 |
| O=C1C[C-](F)C(=O)N1 | C | 15.544 |

**O=C1CCC(=O)N1**

| ion formed | atom | deprotonation enthalpy (eV) |
| --- | --- | --- |
| O=C1CCC(=O)[N-]1 | N | 14.873 |
| O=C1[CH-]CC(=O)N1 | C | 15.613 |